# Computed reaction thermochemistry (gas phase, 298.15 K, ±0.6 kcal/mol)

reaction: heat of reaction (kcal/mol)
CCCC=CC(=O)CC=O + CO (methanol) -> CCCC=CC(=O)CC(O)OC: -14.2
CCCC=CC(=O)CC=O + Br (hydrogen bromide) -> CCCC(Br)CC(=O)CC=O: -14.1
CCCC=CC(=O)CC=O + O (water) -> CCCC=CC(=O)CC(O)O: -9.7
CCCC=CC(=O)CC=O + Cl (hydrogen chloride) -> CCCCC(Cl)C(=O)CC=O: -10.8
C=CCC#CCCl + C (methane) -> C=C (ethylene) + CCC#CCCl: 4.7
C=CCC#CCCl + C=CC=C (1,3-butadiene) -> ClCC#CCC1CC=CCC1: -40.7
C=CCC#CCCl + Br (hydrogen bromide) -> ClCC#CCCCBr: -18.1
C=CCC#CCCl + BrBr (bromine) -> ClCC#CCC(Br)CBr: -29.6
COP(=O)(O)OCCO + ClCl (chlorine) -> COP(=O)(O)OC(Cl)CO + Cl (hydrogen chloride): -29.3
COP(=O)(O)OCCO + C (methane) -> CCO (ethanol) + COP(=O)(O)OC: 9.6
COP(=O)(O)OCCO + C (methane) -> CCOP(=O)(O)OC + CO (methanol): 9.3
COP(=O)(O)OCCO + ClCl (chlorine) -> O=P(O)(OCCl)OCCO + Cl (hydrogen chloride): -25.5
C[Si](C)(C)c1cccc(OP(=O)(O)O)c1 + ClCl (chlorine) -> C[Si](C)(C)c1cccc(OP(=O)(O)O)c1Cl + Cl (hydrogen chloride): -28.5
C[Si](C)(C)c1cccc(OP(=O)(O)O)c1 + O[N+](=O)[O-] (nitric acid) -> C[Si](C)(C)c1ccc([N+](=O)[O-])c(OP(=O)(O)O)c1 + O (water): -28.7
C[Si](C)(C)c1cccc(OP(=O)(O)O)c1 + O (water) -> C[Si](C)(C)c1cccc(O)c1 + O=P(O)(O)O (phosphoric acid): -0.6
C[Si](C)(C)c1cccc(OP(=O)(O)O)c1 + ClCl (chlorine) -> C[Si](C)(C)c1cc(OP(=O)(O)O)ccc1Cl + Cl (hydrogen chloride): -29.9
CSc1ncc[nH]1 + O[N+](=O)[O-] (nitric acid) -> CSc1nc([N+](=O)[O-])c[nH]1 + O (water): -28.5
CSc1ncc[nH]1 + OO (hydrogen peroxide) -> CS(=O)c1ncc[nH]1 + O (water): -50.4
CSc1ncc[nH]1 + ClCl (chlorine) -> CSc1nc(Cl)c[nH]1 + Cl (hydrogen chloride): -27.7
CSc1ncc[nH]1 + ClCl (chlorine) -> ClCSc1ncc[nH]1 + Cl (hydrogen chloride): -26.4
O=C(O)C=Cc1ccc(F)cc1 + C=CC=C (1,3-butadiene) -> O=C(O)C1CC=CCC1c1ccc(F)cc1: -35.5
O=C(O)C=Cc1ccc(F)cc1 + O (water) -> O=C(O)CC(O)c1ccc(F)cc1: -8.0
O=C(O)C=Cc1ccc(F)cc1 + O[N+](=O)[O-] (nitric acid) -> O=C(O)C=Cc1ccc(F)c([N+](=O)[O-])c1 + O (water): -22.3
O=C(O)C=Cc1ccc(F)cc1 + BrBr (bromine) -> O=C(O)C(Br)C(Br)c1ccc(F)cc1: -19.4
Oc1ccc(F)c(C2CC2)c1 + O[N+](=O)[O-] (nitric acid) -> O=[N+]([O-])c1cc(F)c(C2CC2)cc1O + O (water): -33.6
Oc1ccc(F)c(C2CC2)c1 + ClCl (chlorine) -> Oc1ccc(F)c(C2CC2)c1Cl + Cl (hydrogen chloride): -28.9
Oc1ccc(F)c(C2CC2)c1 + [H][H] (hydrogen) -> CC(C)c1cc(O)ccc1F: -36.6
Oc1ccc(F)c(C2CC2)c1 + [H][H] (hydrogen) -> CCCc1cc(O)ccc1F: -36.3
CCC(C)(C)CN + ClCl (chlorine) -> CCC(C)(CN)CCl + Cl (hydrogen chloride): -29.8
CCC(C)(C)CN + C (methane) -> CC(C)CN + CCC (propane): 4.1
CCC(C)(C)CN + C (methane) -> CC (ethane) + CCC(C)CN: 4.8
CCC(C)(C)CN + ClCl (chlorine) -> CC(Cl)C(C)(C)CN + Cl (hydrogen chloride): -32.3